## Electron affinities of radicals (computed, isolated molecules, 298.15 K, machine-learned potential, ±0.5 kcal/mol)

{"radical": "CC(CCC[NH])ON=O", "anion": "CC(CCC[NH-])ON=O", "electron_affinity_kcal_per_mol": 24.8}
{"radical": "CC(CCC[NH])[N+](=O)[O-]", "anion": "CC(CCC[NH-])[N+](=O)[O-]", "electron_affinity_kcal_per_mol": 30.0}